Computed heats of reaction (gas phase, 298.15 K, from a machine-learned potential, ±3 kJ/mol):

| reaction | type | ΔH (kJ/mol) | Gibbs energy of reaction (kJ/mol) | log10 K |
| --- | --- | --- | --- | --- |
| CC=Cc1cccc(C)c1 + O → CCC(O)c1cccc(C)c1 | addition of water to the C=C bond | -31.4 | 17.3 | -3.0 |
| CC=Cc1cccc(C)c1 + [H][H] → CCCc1cccc(C)c1 | hydrogenation of the C=C bond | -108.1 | -71.5 | 12.5 |
| CC=Cc1cccc(C)c1 + O[N+](=O)[O-] → CC=Cc1cc(C)cc([N+](=O)[O-])c1 + O | nitration of the aromatic ring with nitric acid | -131.0 | -125.2 | 21.9 |
| CC=Cc1cccc(C)c1 + ClCl → CC=Cc1ccc(Cl)c(C)c1 + Cl | chlorination of the aromatic ring | -127.3 | -122.4 | 21.4 |